## Computed conformers (gas phase, atoms numbered as in the SMILES, hydrogens last, machine-learned potential, ±0.1 kcal/mol)

### CSCC(=O)OC(=O)CC=O

conformer	shape	energy above the lowest (kcal/mol)
1	C1-S2-C3-C4 60°; S2-C3-C4-O5 -129°; C3-C4-O6-C7 38°; C4-O6-C7-O8 23°; O6-C7-C9-C10 -174°	0.00
2	C1-S2-C3-C4 62°; S2-C3-C4-O5 -108°; C3-C4-O6-C7 -125°; C4-O6-C7-O8 13°; O6-C7-C9-C10 -174°	0.01
3	C1-S2-C3-C4 76°; S2-C3-C4-O5 89°; C3-C4-O6-C7 169°; C4-O6-C7-O8 165°; O6-C7-C9-C10 -57°	0.09
4	C1-S2-C3-C4 67°; S2-C3-C4-O5 -2°; C3-C4-O6-C7 156°; C4-O6-C7-O8 162°; O6-C7-C9-C10 -50°	0.22
5	C1-S2-C3-C4 73°; S2-C3-C4-O5 -90°; C3-C4-O6-C7 -160°; C4-O6-C7-O8 -141°; O6-C7-C9-C10 147°	0.34

### CSCC(=O)OC(=O)CCCO

conformer	shape	energy above the lowest (kcal/mol)
1	C1-S2-C3-C4 -64°; S2-C3-C4-O5 100°; C3-C4-O6-C7 172°; C4-O6-C7-O8 127°; O6-C7-C9-C10 -94°	0.00
2	C1-S2-C3-C4 -50°; S2-C3-C4-O5 120°; C3-C4-O6-C7 -27°; C4-O6-C7-O8 -8°; O6-C7-C9-C10 -136°	1.04
3	C1-S2-C3-C4 -61°; S2-C3-C4-O5 106°; C3-C4-O6-C7 128°; C4-O6-C7-O8 -15°; O6-C7-C9-C10 178°	1.52
4	C1-S2-C3-C4 -76°; S2-C3-C4-O5 -94°; C3-C4-O6-C7 -160°; C4-O6-C7-O8 -142°; O6-C7-C9-C10 147°	1.88
5	C1-S2-C3-C4 -64°; S2-C3-C4-O5 -9°; C3-C4-O6-C7 -83°; C4-O6-C7-O8 0°; O6-C7-C9-C10 170°	2.68

### CSCC(=O)OC(=O)CCF

conformer	shape	energy above the lowest (kcal/mol)
1	C1-S2-C3-C4 -59°; S2-C3-C4-O5 127°; C3-C4-O6-C7 -38°; C4-O6-C7-O8 -22°; O6-C7-C9-C10 159°	0.00
2	C1-S2-C3-C4 -56°; S2-C3-C4-O5 130°; C3-C4-O6-C7 -38°; C4-O6-C7-O8 -19°; O6-C7-C9-C10 -85°	0.50
3	C1-S2-C3-C4 73°; S2-C3-C4-O5 -89°; C3-C4-O6-C7 -162°; C4-O6-C7-O8 -140°; O6-C7-C9-C10 150°	0.65
4	C1-S2-C3-C4 61°; S2-C3-C4-O5 -126°; C3-C4-O6-C7 37°; C4-O6-C7-O8 20°; O6-C7-C9-C10 -51°	0.72
5	C1-S2-C3-C4 73°; S2-C3-C4-O5 -90°; C3-C4-O6-C7 -164°; C4-O6-C7-O8 -131°; O6-C7-C9-C10 -127°	0.98

### CSCC(=O)OC(=O)CCO

conformer	shape	energy above the lowest (kcal/mol)
1	C1-S2-C3-C4 62°; S2-C3-C4-O5 -106°; C3-C4-O6-C7 -127°; C4-O6-C7-O8 15°; O6-C7-C9-C10 -171°; hydrogen bond O11-H···O8 2.20 Å	0.00
2	C1-S2-C3-C4 -86°; S2-C3-C4-O5 -103°; C3-C4-O6-C7 -160°; C4-O6-C7-O8 -148°; O6-C7-C9-C10 163°; hydrogen bond O11-H···O8 2.29 Å	1.60
3	C1-S2-C3-C4 67°; S2-C3-C4-O5 -7°; C3-C4-O6-C7 146°; C4-O6-C7-O8 -26°; O6-C7-C9-C10 178°; hydrogen bond O11-H···O8 2.25 Å	1.99
4	C1-S2-C3-C4 169°; S2-C3-C4-O5 125°; C3-C4-O6-C7 -46°; C4-O6-C7-O8 -14°; O6-C7-C9-C10 -67°	2.15
5	C1-S2-C3-C4 -69°; S2-C3-C4-O5 8°; C3-C4-O6-C7 172°; C4-O6-C7-O8 152°; O6-C7-C9-C10 -165°; hydrogen bond O11-H···O8 2.28 Å	2.60